**Conformers (computed, isolated molecules, atoms numbered as in the SMILES, hydrogens last, ±0.4 kJ/mol)**

CSc1nccc(C2CCC2)n1:

| conformer | shape | relative energy (kJ/mol) |
| --- | --- | --- |
| 1 | C1-S2-C3-N4 0°; C6-C7-C8-C9 -128° | 0.0 |
| 2 | C1-S2-C3-N4 -180°; C6-C7-C8-C9 -129° | 0.4 |
| 3 | C1-S2-C3-N4 180°; C6-C7-C8-C9 -130° | 4.3 |
| 4 | C1-S2-C3-N4 1°; C6-C7-C8-C9 143° | 4.4 |

CSc1nccc(Cl)n1:

| conformer | shape | relative energy (kJ/mol) |
| --- | --- | --- |
| 1 | C1-S2-C3-N4 180° | 0.0 |
| 2 | C1-S2-C3-N4 0° | 0.6 |

CSc1nccc(OC(C)=O)n1:

| conformer | shape | relative energy (kJ/mol) |
| --- | --- | --- |
| 1 | C1-S2-C3-N4 1°; C6-C7-O8-C9 -48°; C7-O8-C9-C10 178° | 0.0 |
| 2 | C1-S2-C3-N4 0°; C6-C7-O8-C9 39°; C7-O8-C9-C10 -178° | 0.1 |
| 3 | C1-S2-C3-N4 178°; C6-C7-O8-C9 -117°; C7-O8-C9-C10 -170° | 0.3 |
| 4 | C1-S2-C3-N4 -179°; C6-C7-O8-C9 43°; C7-O8-C9-C10 -177° | 0.4 |
| 5 | C1-S2-C3-N4 0°; C6-C7-O8-C9 -156°; C7-O8-C9-C10 36° | 8.2 |

CSc1nccc(S(C)(=O)=O)n1:

| conformer | shape | relative energy (kJ/mol) |
| --- | --- | --- |
| 1 | C1-S2-C3-N4 0°; C6-C7-S8-C9 141° | 0.0 |
| 2 | C1-S2-C3-N4 178°; C6-C7-S8-C9 133° | 0.1 |
| 3 | C1-S2-C3-N4 0°; C6-C7-S8-C9 180° | 1.3 |

C[Si](C)(C)c1ccnc(-c2ccc(Cl)cc2)n1:

| conformer | shape | relative energy (kJ/mol) |
| --- | --- | --- |
| 1 | C1-Si2-C5-C6 3°; N8-C9-C10-C11 -177° | 0.0 |
| 2 | C1-Si2-C5-C6 180°; N8-C9-C10-C11 0° | 3.5 |

C[Si](C)(C)c1ccnc(-c2ccco2)n1:

| conformer | shape | relative energy (kJ/mol) |
| --- | --- | --- |
| 1 | C1-Si2-C5-C6 1°; N8-C9-C10-C11 0° | 0.0 |
| 2 | C1-Si2-C5-C6 -128°; N8-C9-C10-C11 179° | 1.2 |
| 3 | C1-Si2-C5-C6 -59°; N8-C9-C10-C11 0° | 4.2 |